Calculated conformers (isolated molecules, atoms numbered as in the SMILES, hydrogens last, machine-learned potential, ±0.004 eV)

N/C(Cc1ccncc1)=N\O:

{"conformer": "1", "shape": "H12-N1-C2-C3 28°; N1-C2-C3-C4 -63°; C2-C3-C4-C5 -62°; C2-N10-O11-H20 179°", "delta_e_ev": 0.000}
{"conformer": "2", "shape": "H12-N1-C2-C3 166°; N1-C2-C3-C4 -61°; C2-C3-C4-C5 111°; C2-N10-O11-H20 179°", "delta_e_ev": 0.001}

CC(=O)c1cnnc(Cl)n1:

{"conformer": "1", "shape": "C1-C2-C4-C5 179°", "delta_e_ev": 0.000}
{"conformer": "2", "shape": "C1-C2-C4-C5 0°", "delta_e_ev": 0.222}

NC[C@H]1CCC[C@H]1C(=O)O:

{"conformer": "1", "shape": "H11-N1-C2-C3 76°; N1-C2-C3-C4 178°; C6-C7-C8-O9 27°; C7-C8-O10-H23 -178°", "delta_e_ev": 0.000}
{"conformer": "2", "shape": "H11-N1-C2-C3 64°; N1-C2-C3-C4 -64°; C6-C7-C8-O9 -119°; C7-C8-O10-H23 12°; hydrogen bond O10-H···N1 1.77 Å", "delta_e_ev": 0.039}
{"conformer": "3", "shape": "H11-N1-C2-C3 174°; N1-C2-C3-C4 -175°; C6-C7-C8-O9 81°; C7-C8-O10-H23 177°", "delta_e_ev": 0.041}
{"conformer": "4", "shape": "H11-N1-C2-C3 59°; N1-C2-C3-C4 64°; C6-C7-C8-O9 32°; C7-C8-O10-H23 -178°", "delta_e_ev": 0.065}
{"conformer": "5", "shape": "H11-N1-C2-C3 -69°; N1-C2-C3-C4 65°; C6-C7-C8-O9 -142°; C7-C8-O10-H23 179°", "delta_e_ev": 0.087}

NC[C@H]1CCC[C@@H]1C(=O)O:

{"conformer": "1", "shape": "H11-N1-C2-C3 162°; N1-C2-C3-C4 175°; C6-C7-C8-O9 -3°; C7-C8-O10-H23 4°; hydrogen bond O10-H···N1 1.84 Å", "delta_e_ev": 0.000}
{"conformer": "2", "shape": "H11-N1-C2-C3 -178°; N1-C2-C3-C4 -174°; C6-C7-C8-O9 -96°; C7-C8-O10-H23 -178°", "delta_e_ev": 0.102}
{"conformer": "3", "shape": "H11-N1-C2-C3 61°; N1-C2-C3-C4 -84°; C6-C7-C8-O9 -14°; C7-C8-O10-H23 4°; hydrogen bond O10-H···N1 1.89 Å", "delta_e_ev": 0.130}
{"conformer": "4", "shape": "H11-N1-C2-C3 64°; N1-C2-C3-C4 173°; C6-C7-C8-O9 135°; C7-C8-O10-H23 -177°", "delta_e_ev": 0.142}
{"conformer": "5", "shape": "H11-N1-C2-C3 62°; N1-C2-C3-C4 62°; C6-C7-C8-O9 -12°; C7-C8-O10-H23 177°", "delta_e_ev": 0.146}

OC1=C[C@H](Cc2ccccc2)C1:

{"conformer": "1", "shape": "H13-O1-C2-C3 -1°; C3-C4-C5-C6 69°; C4-C5-C6-C7 -94°", "delta_e_ev": 0.000}
{"conformer": "2", "shape": "H13-O1-C2-C3 0°; C3-C4-C5-C6 -172°; C4-C5-C6-C7 -78°", "delta_e_ev": 0.003}
{"conformer": "3", "shape": "H13-O1-C2-C3 1°; C3-C4-C5-C6 -50°; C4-C5-C6-C7 -96°", "delta_e_ev": 0.034}
{"conformer": "4", "shape": "H13-O1-C2-C3 -180°; C3-C4-C5-C6 -172°; C4-C5-C6-C7 102°", "delta_e_ev": 0.035}
{"conformer": "5", "shape": "H13-O1-C2-C3 -180°; C3-C4-C5-C6 69°; C4-C5-C6-C7 86°", "delta_e_ev": 0.039}

CC(=O)CC(O)(O)CC(=O)O:

{"conformer": "1", "shape": "C1-C2-C4-C5 119°; C2-C4-C5-O6 65°; C4-C5-O6-H17 -44°; C4-C5-O7-H18 -174°; C4-C5-C8-C9 179°; hydrogen bond O6-H···O3 1.97 Å; hydrogen bond O7-H···O10 1.98 Å", "delta_e_ev": 0.000}
{"conformer": "2", "shape": "C1-C2-C4-C5 103°; C2-C4-C5-O6 -176°; C4-C5-O6-H17 74°; C4-C5-O7-H18 168°; C4-C5-C8-C9 -176°; hydrogen bond O7-H···O10 1.89 Å", "delta_e_ev": 0.060}
{"conformer": "3", "shape": "C1-C2-C4-C5 -121°; C2-C4-C5-O6 -64°; C4-C5-O6-H17 43°; C4-C5-O7-H18 179°; C4-C5-C8-C9 170°; hydrogen bond O6-H···O3 1.95 Å", "delta_e_ev": 0.076}
{"conformer": "4", "shape": "C1-C2-C4-C5 -124°; C2-C4-C5-O6 -62°; C4-C5-O6-H17 39°; C4-C5-O7-H18 -166°; C4-C5-C8-C9 -69°; hydrogen bond O6-H···O3 1.91 Å", "delta_e_ev": 0.078}
{"conformer": "5", "shape": "C1-C2-C4-C5 -152°; C2-C4-C5-O6 -64°; C4-C5-O6-H17 51°; C4-C5-O7-H18 166°; C4-C5-C8-C9 55°; hydrogen bond O6-H···O3 1.98 Å", "delta_e_ev": 0.120}